## Isomers of C18H23N3O2, computed (gas phase, 298.15 K, from a machine-learned potential, ±1.4 kJ/mol)

{"isomer": "C#C[C@]1(C)[C@H](N)[C@@H](CC)C[C@@H]([N+](=O)[O-])[C@H]1/N=C\\c1ccccc1", "enthalpy_above_the_lowest_of_these_kj_per_mol": 22}
{"isomer": "C#C[C@]1(C)[C@@H](/N=C/c2ccccc2)[C@H]([N+](=O)[O-])C[C@@H](CC)[C@H]1N", "enthalpy_above_the_lowest_of_these_kj_per_mol": 12}
{"isomer": "C#C[C@]1(C)[C@H](N)[C@H](CC)C[C@@H]([N+](=O)[O-])[C@H]1/N=C/c1ccccc1", "enthalpy_above_the_lowest_of_these_kj_per_mol": 9}
{"isomer": "C#C[C@]1(C)[C@H](N)[C@H](CC)C[C@H]([N+](=O)[O-])[C@H]1/N=C/c1ccccc1", "enthalpy_above_the_lowest_of_these_kj_per_mol": 0}